# Calculated reaction enthalpies from bond strengths (isolated molecules, 298.15 K, bond dissociation enthalpies in kJ/mol, ±2 kJ/mol)

O=C1CC(C2CCC2)N1 + methane, C → CC1CC(=O)N1 + cyclobutane, C1CCC1; broken C-C in O=C1CC(C2CCC2)N1 379.9, C-H in methane, C 438.0; formed C-C in CC1CC(=O)N1 375.8, C-H in cyclobutane, C1CCC1 417.6; ΔH 817.9 - 793.4 = 24.5 kJ/mol